Calculated enthalpies of isomers of C5H12OSi (gas phase, 298.15 K, from a machine-learned potential, ±1.4 kJ/mol)

| isomer | enthalpy above the lowest of these (kJ/mol) |
| --- | --- |
| COCC/C=C/[SiH3] | 206.0 |
| CC(=O)[Si](C)(C)C | 0.0 |